# Geometry (computed, isolated molecules, Å, at the energy minimum)

21
C8H11NO
H -2.3047 -2.7636 -1.3160
N -0.2939 -3.0379 -0.9921
H 1.0054 1.5906 -0.8660
H -0.4915 2.8439 0.6613
C -0.5214 1.7538 0.6383
H -0.6277 1.7336 -1.5076
C 1.0124 -1.0383 -0.7045
C -1.3242 -0.8675 -1.0818
H 0.2412 0.1263 1.8203
C -1.3659 -2.2539 -1.1409
O 1.6440 1.6401 1.6015
H -2.2328 -0.2945 -1.2148
C 0.2974 1.2182 1.7918
H 1.9842 -0.5996 -0.5229
H 1.7332 -3.0618 -0.6631
H 2.1654 1.3333 2.3442
C -0.0249 1.2671 -0.7273
H -1.5604 1.4494 0.7828
C 0.8698 -2.4192 -0.7808
H -0.0979 1.6064 2.7337
C -0.1077 -0.2266 -0.8561

Structure: OCCCc1ccncc1